## Isomers, calculated (isolated molecules, 298.15 K)

### C3H5N3S (±0.7 kJ/mol)

| isomer | relative enthalpy (kJ/mol) |
| --- | --- |
| [N-]=[N+]=N/C=C\CS | 0.0 |
| [N-]=[N+]=N/C=C/CS | 2.1 |

### C14H16N4O2 (±1.3 kJ/mol)

| isomer | relative enthalpy (kJ/mol) |
| --- | --- |
| O=C(O)[C@H]1CC[C@@H](NCc2ccc3nnncc3c2)C1 | 0.0 |
| O=C(O)[C@H]1CC[C@H](NCc2ccc3nnncc3c2)C1 | 1.9 |

### C11H23F2N2O4PS2 (±1.3 kJ/mol)

| isomer | relative enthalpy (kJ/mol) |
| --- | --- |
| CP(C)[C@]1([C@H](N)O)C[C@](CS(N)(=O)=O)(C(F)F)S[C@@H]1CCO | 0.0 |
| CP(C)[C@]1([C@@H](N)O)C[C@](CS(N)(=O)=O)(C(F)F)S[C@H]1CCO | 1.8 |
| CP(C)[C@]1([C@H](N)O)C[C@@](CS(N)(=O)=O)(C(F)F)S[C@H]1CCO | 4.0 |
| CP(C)[C@]1([C@@H](N)O)C[C@](CS(N)(=O)=O)(C(F)F)S[C@@H]1CCO | 12.8 |

### C7H13NO (±0.8 kJ/mol)

| isomer | relative enthalpy (kJ/mol) |
| --- | --- |
| C1CO[C@H]2NCC[C@H]2C1 | 0.0 |
| C1CO[C@H]2NCC[C@@H]2C1 | 11.4 |

### C8H11FO3 (±0.9 kJ/mol)

| isomer | relative enthalpy (kJ/mol) |
| --- | --- |
| CC(=O)O[C@H]1CCC(=O)[C@H](F)C1 | 0.0 |
| CC(=O)O[C@H]1CCC(=O)[C@@H](F)C1 | 2.3 |

### C9H8FNO2 (±1 kJ/mol)

| isomer | relative enthalpy (kJ/mol) |
| --- | --- |
| O=[N+]([O-])c1ccc(/C=C/CF)cc1 | 0.0 |
| O=[N+]([O-])c1ccc(/C=C\CF)cc1 | 9.4 |

### C10H14N2O4S (±3 kJ/mol)

| isomer | relative enthalpy (kJ/mol) |
| --- | --- |
| CC(=O)NCNS(=O)(=O)c1cccc(CO)c1 | 0.0 |
| CC(=O)Oc1cccc(S(=O)(=O)NCCN)c1 | 11.1 |
| COC(=O)c1cccc(S(=O)(=O)NCCN)c1 | 20.1 |
| COc1cccc(S(=O)(=O)NCNC(C)=O)c1 | 20.6 |
| CS(=O)(=O)CNC(=O)[C@H](N)Oc1ccccc1 | 24.4 |
| COCNS(=O)(=O)c1cccc(NC(C)=O)c1 | 39.6 |
| CC(C)c1cccc(S(=O)(=O)NC[N+](=O)[O-])c1 | 271.8 |
| CC(C)CNS(=O)(=O)c1cccc([N+](=O)[O-])c1 | 286.7 |

### C10H10N4O2 (±1.1 kJ/mol)

| isomer | relative enthalpy (kJ/mol) |
| --- | --- |
| N#Cc1cc(NN)ccc1C(=O)C/C=N\O | 0.0 |
| N#Cc1cc(NN)ccc1C(=O)C/C=N/O | 0.3 |